**Reaction enthalpies from bond strengths, computed (isolated molecules, 298.15 K, bond dissociation enthalpies in kcal/mol, from a machine-learned potential, ±0.5 kcal/mol)**

C=Cc1ccc(OC)s1 + CCl -> C + C=Cc1ccc(OCCl)s1: ΔH -5.2 kcal/mol
  broken: H-C in C=Cc1ccc(OC)s1 98.3, C-Cl in CCl 83.6
  formed: H-C in C 104.7, C-Cl in C=Cc1ccc(OCCl)s1 82.4

CCC1CCN(C=O)CC1 + CCl -> CC1CCN(C=O)CC1 + CCCl: ΔH -2.5 kcal/mol
  broken: C-C in CCC1CCN(C=O)CC1 88.2, C-Cl in CCl 83.6
  formed: C-C in CC1CCN(C=O)CC1 89.6, C-Cl in CCCl 84.7

CC(C)CNC(=O)OCCN + O -> CC(C)O + CNC(=O)OCCN: ΔH 11.9 kcal/mol
  broken: C-C in CC(C)CNC(=O)OCCN 82.7, O-H in O 118.6
  formed: C-O in CC(C)O 95.4, C-H in CNC(=O)OCCN 94.0

CC(=O)N(C)CC(C)C + Cl -> CCl + CC(C)CN(C)C=O: ΔH 11.1 kcal/mol
  broken: C-C in CC(=O)N(C)CC(C)C 85.8, Cl-H in Cl 103.0
  formed: C-Cl in CCl 83.6, C-H in CC(C)CN(C)C=O 94.1